## Calculated heats of reaction (isolated molecules, 298.15 K, ±3 kJ/mol)

reaction	type	heat of reaction (kJ/mol)	ΔG (kJ/mol)
COc1ccc(N2CC2CO)cc1 + nitric acid, O[N+](=O)[O-] = COc1ccc(N2CC2CO)c([N+](=O)[O-])c1 + water, O	nitration of the aromatic ring with nitric acid	-108	-102
COc1ccc(N2CC2CO)cc1 = C=C1CN1c1ccc(OC)cc1 + water, O	loss of water	78	29
COc1ccc(N2CC2CO)cc1 + nitric acid, O[N+](=O)[O-] = COc1ccc(N2CC2CO)cc1[N+](=O)[O-] + water, O	nitration of the aromatic ring with nitric acid	-101	-96
COc1ccc(N2CC2CO)cc1 = COc1ccc(N2CC2C=O)cc1 + hydrogen, [H][H]	loss of hydrogen from the alcohol	79	41
COc1ccc(N2CC2CO)cc1 + chlorine, ClCl = COc1ccc(N2CC2CO)c(Cl)c1 + hydrogen chloride, Cl	chlorination of the aromatic ring	-124	-120
COc1ccc(N2CC2CO)cc1 + chlorine, ClCl = COc1ccc(N2CC2CO)cc1Cl + hydrogen chloride, Cl	chlorination of the aromatic ring	-114	-112
COc1ccc(N2CC2CO)cc1 + chlorine, ClCl = COc1ccc(N2CC2C(O)Cl)cc1 + hydrogen chloride, Cl	chlorination of a saturated carbon	-148	-144
COc1ccc(N2CC2CO)cc1 + chlorine, ClCl = COc1ccc(N2C(Cl)C2CO)cc1 + hydrogen chloride, Cl	chlorination of a saturated carbon	-119	-119
CP(C)C1CN1S + chlorine, ClCl = CP(C)C1(Cl)CN1S + hydrogen chloride, Cl	chlorination of a saturated carbon	-126	-123
CP(C)C1CN1S + chlorine, ClCl = CP(C)C1C(Cl)N1S + hydrogen chloride, Cl	chlorination of a saturated carbon	-121	-119
CP(C)N1CC1 + chlorine, ClCl = CP(C)N1CC1Cl + hydrogen chloride, Cl	chlorination of a saturated carbon	-124	-122
CP(C)N1CC1 + chlorine, ClCl = CP(CCl)N1CC1 + hydrogen chloride, Cl	chlorination of a saturated carbon	-107	-105
CP(C)N1CC1C1CC1 + hydrogen, [H][H] = CCCC1CN1P(C)C	opening of the three-membered ring with hydrogen	-150	-119
CP(C)N1CC1C1CC1 + chlorine, ClCl = CP(C)N1C(Cl)C1C1CC1 + hydrogen chloride, Cl	chlorination of a saturated carbon	-122	-120
CP(C)N1CC1C1CC1 + hydrogen, [H][H] = CC(C)C1CN1P(C)C	opening of the three-membered ring with hydrogen	-158	-125
CP(C)N1CC1C1CC1 + chlorine, ClCl = CP(C)N1CC1(Cl)C1CC1 + hydrogen chloride, Cl	chlorination of a saturated carbon	-126	-123
CP(C)N1CC1CC#N + methane, C = hydrogen cyanide, C#N + CCC1CN1P(C)C	exchange of groups with methane	38	36
CP(C)N1CC1CC#N + chlorine, ClCl = CP(CCl)N1CC1CC#N + hydrogen chloride, Cl	chlorination of a saturated carbon	-107	-104
CP(C)N1CC1CC#N + water, O = CP(C)N1CC1CC(N)=O	addition of water to the C≡N bond	-78	-29
CP(C)N1CC1CC#N + chlorine, ClCl = CP(C)N1CC1(Cl)CC#N + hydrogen chloride, Cl	chlorination of a saturated carbon	-117	-114
CP(C)N1CC1CC#N + methane, C = acetonitrile, CC#N + CC1CN1P(C)C	exchange of groups with methane	7	1
CP(C)N1CC1c1cccs1 + nitric acid, O[N+](=O)[O-] = CP(C)N1CC1c1sccc1[N+](=O)[O-] + water, O	nitration of the aromatic ring with nitric acid	-128	-120
CP(C)N1CC1c1cccs1 + chlorine, ClCl = CP(C)N1CC1(Cl)c1cccs1 + hydrogen chloride, Cl	chlorination of a saturated carbon	-115	-111
CP(C)N1CC1c1cccs1 + nitric acid, O[N+](=O)[O-] = CP(C)N1CC1c1cc([N+](=O)[O-])cs1 + water, O	nitration of the aromatic ring with nitric acid	-123	-117
CP(C)N1CC1c1cccs1 + chlorine, ClCl = CP(C)N1CC1c1ccc(Cl)s1 + hydrogen chloride, Cl	chlorination of the aromatic ring	-107	-104
CP(C)N1CC1c1cccs1 + chlorine, ClCl = CP(C)N1C(Cl)C1c1cccs1 + hydrogen chloride, Cl	chlorination of a saturated carbon	-124	-122
CP(C)N1CC1c1cccs1 + chlorine, ClCl = CP(C)N1CC1c1sccc1Cl + hydrogen chloride, Cl	chlorination of the aromatic ring	-123	-120
CS(=O)(=O)C1CN1c1ccc([N+](=O)[O-])cc1 + chlorine, ClCl = O=[N+]([O-])c1ccc(N2CC2S(=O)(=O)CCl)cc1 + hydrogen chloride, Cl	chlorination of a saturated carbon	-101	-97
CS(=O)(=O)C1CN1c1ccc([N+](=O)[O-])cc1 + chlorine, ClCl = CS(=O)(=O)C1CN1c1ccc([N+](=O)[O-])cc1Cl + hydrogen chloride, Cl	chlorination of the aromatic ring	-115	-111
CS(=O)(=O)C1CN1c1ccc([N+](=O)[O-])cc1 + chlorine, ClCl = CS(=O)(=O)C1(Cl)CN1c1ccc([N+](=O)[O-])cc1 + hydrogen chloride, Cl	chlorination of a saturated carbon	-106	-101
CS(=O)(=O)C1CN1c1ccc([N+](=O)[O-])cc1 + nitric acid, O[N+](=O)[O-] = CS(=O)(=O)C1CN1c1ccc([N+](=O)[O-])cc1[N+](=O)[O-] + water, O	nitration of the aromatic ring with nitric acid	-98	-87
CS(=O)(=O)C1CN1c1ccc([N+](=O)[O-])cc1 + chlorine, ClCl = CS(=O)(=O)C1CN1c1ccc([N+](=O)[O-])c(Cl)c1 + hydrogen chloride, Cl	chlorination of the aromatic ring	-90	-87
CS(=O)(=O)C1CN1c1ccc([N+](=O)[O-])cc1 + nitric acid, O[N+](=O)[O-] = CS(=O)(=O)C1CN1c1ccc([N+](=O)[O-])c([N+](=O)[O-])c1 + water, O	nitration of the aromatic ring with nitric acid	-75	-65
CS(=O)(=O)C1CN1c1ccc([N+](=O)[O-])cc1 + 3 hydrogen, [H][H] = CS(=O)(=O)C1CN1c1ccc(N)cc1 + 2 water, O	reduction of the nitro group with hydrogen	-455	-442
CS(=O)(=O)N1CC1N + chlorine, ClCl = NC1CN1S(=O)(=O)CCl + hydrogen chloride, Cl	chlorination of a saturated carbon	-96	-94
CS(=O)(=O)N1CC1N + chlorine, ClCl = CS(=O)(=O)N1C(N)C1Cl + hydrogen chloride, Cl	chlorination of a saturated carbon	-114	-111
CS(=O)C1CN1CCl + chlorine, ClCl = CS(=O)C1C(Cl)N1CCl + hydrogen chloride, Cl	chlorination of a saturated carbon	-112	-112
CS(=O)C1CN1CCl + water, O = CS(=O)C1CN1CO + hydrogen chloride, Cl	exchange of chlorine for hydroxyl	16	18
CS(=O)C1CN1CCl + chlorine, ClCl = CS(=O)C1(Cl)CN1CCl + hydrogen chloride, Cl	chlorination of a saturated carbon	-108	-106
CS(=O)N1CC1CO + chlorine, ClCl = CS(=O)N1C(Cl)C1CO + hydrogen chloride, Cl	chlorination of a saturated carbon	-115	-111
CS(=O)N1CC1CO = C=C1CN1S(C)=O + water, O	loss of water	85	37
CS(=O)N1CC1CO = CS(=O)N1CC1C=O + hydrogen, [H][H]	loss of hydrogen from the alcohol	83	45
CS(=O)N1CC1CO + chlorine, ClCl = CS(=O)N1CC1C(O)Cl + hydrogen chloride, Cl	chlorination of a saturated carbon	-144	-140
CS(=O)N1CC1CO + methane, C = CC1CN1S(C)=O + methanol, CO	exchange of groups with methane	27	17
CS(=O)N1CC1c1ccc(N)cc1 + chlorine, ClCl = Nc1ccc(C2CN2S(=O)CCl)cc1 + hydrogen chloride, Cl	chlorination of a saturated carbon	-98	-94
CS(=O)N1CC1c1ccc(N)cc1 + chlorine, ClCl = CS(=O)N1CC1c1ccc(N)c(Cl)c1 + hydrogen chloride, Cl	chlorination of the aromatic ring	-128	-124
CS(=O)N1CC1c1ccc(N)cc1 + chlorine, ClCl = CS(=O)N1C(Cl)C1c1ccc(N)cc1 + hydrogen chloride, Cl	chlorination of a saturated carbon	-119	-116
CS(=O)N1CC1c1ccc(N)cc1 + nitric acid, O[N+](=O)[O-] = CS(=O)N1CC1c1ccc(N)c([N+](=O)[O-])c1 + water, O	nitration of the aromatic ring with nitric acid	-134	-126
CS(=O)N1CC1c1ccc(N)cc1 + nitric acid, O[N+](=O)[O-] = CS(=O)N1CC1c1ccc(N)cc1[N+](=O)[O-] + water, O	nitration of the aromatic ring with nitric acid	-115	-108
CS(=O)N1CC1c1ccc(N)cc1 + chlorine, ClCl = CS(=O)N1CC1c1ccc(N)cc1Cl + hydrogen chloride, Cl	chlorination of the aromatic ring	-122	-119